## Bond lengths and angles of CC(=O)c1[nH]cnc1F, computed (gas phase, atoms numbered as in the SMILES, hydrogens last)

{"bond": "C1-C2", "length_angstrom": 1.501}
{"bond": "C2=O3", "length_angstrom": 1.220}
{"bond": "C2-C4", "length_angstrom": 1.457}
{"bond": "C4:N5", "length_angstrom": 1.378}
{"bond": "N5:C6", "length_angstrom": 1.344}
{"bond": "C6:N7", "length_angstrom": 1.325}
{"bond": "N7:C8", "length_angstrom": 1.341}
{"bond": "C8-F9", "length_angstrom": 1.320}
{"bond": "C8:C4", "length_angstrom": 1.378}

{"angle": "C1-C2-O3", "value_degrees": 123.1}
{"angle": "C1-C2-C4", "value_degrees": 117.7}
{"angle": "O3-C2-C4", "value_degrees": 119.2}
{"angle": "C2-C4-N5", "value_degrees": 121.0}
{"angle": "C2-C4-C8", "value_degrees": 136.0}
{"angle": "N5-C4-C8", "value_degrees": 102.9}
{"angle": "C4-N5-C6", "value_degrees": 107.9}
{"angle": "N5-C6-N7", "value_degrees": 112.2}
{"angle": "C6-N7-C8", "value_degrees": 103.9}
{"angle": "N7-C8-F9", "value_degrees": 120.7}
{"angle": "N7-C8-C4", "value_degrees": 113.1}
{"angle": "F9-C8-C4", "value_degrees": 126.2}